Computed conformers of N=C(CCc1ccccc1)C(F)(F)F (gas phase, atoms numbered as in the SMILES, hydrogens last, ±0.004 eV):

conformer	shape	ΔE (eV)
1	N1-C2-C3-C4 -3°; C2-C3-C4-C5 -180°; C3-C4-C5-C6 -96°; N1-C2-C11-F12 -124°	0.000
2	N1-C2-C3-C4 20°; C2-C3-C4-C5 70°; C3-C4-C5-C6 72°; N1-C2-C11-F12 124°	0.007
3	N1-C2-C3-C4 -81°; C2-C3-C4-C5 178°; C3-C4-C5-C6 96°; N1-C2-C11-F12 125°	0.033
4	N1-C2-C3-C4 83°; C2-C3-C4-C5 -64°; C3-C4-C5-C6 -80°; N1-C2-C11-F12 116°	0.059
5	N1-C2-C3-C4 113°; C2-C3-C4-C5 -57°; C3-C4-C5-C6 -61°; N1-C2-C11-F12 -108°	0.062